## Conformers (calculated, isolated molecules, atoms numbered as in the SMILES, hydrogens last, ±0.1 kcal/mol)

### C=CCC(=N)CC#N

conformer	shape	energy above the lowest (kcal/mol)
1	C1-C2-C3-C4 110°; C2-C3-C4-N5 -14°; C3-C4-C6-C7 48°	0.00
2	C1-C2-C3-C4 -108°; C2-C3-C4-N5 14°; C3-C4-C6-C7 58°	0.06
3	C1-C2-C3-C4 111°; C2-C3-C4-N5 119°; C3-C4-C6-C7 -47°	0.08
4	C1-C2-C3-C4 17°; C2-C3-C4-N5 -102°; C3-C4-C6-C7 59°	1.04
5	C1-C2-C3-C4 112°; C2-C3-C4-N5 118°; C3-C4-C6-C7 -50°	1.07

### C=CCC(=N)CCc1ccccc1

conformer	shape	energy above the lowest (kcal/mol)
1	C1-C2-C3-C4 -110°; C2-C3-C4-N5 17°; C3-C4-C6-C7 102°; C4-C6-C7-C8 -58°; C6-C7-C8-C9 -82°	0.00
2	C1-C2-C3-C4 -117°; C2-C3-C4-N5 -117°; C3-C4-C6-C7 100°; C4-C6-C7-C8 -60°; C6-C7-C8-C9 101°	0.85
3	C1-C2-C3-C4 -116°; C2-C3-C4-N5 -102°; C3-C4-C6-C7 -174°; C4-C6-C7-C8 -177°; C6-C7-C8-C9 -92°	1.32
4	C1-C2-C3-C4 -118°; C2-C3-C4-N5 -115°; C3-C4-C6-C7 -129°; C4-C6-C7-C8 65°; C6-C7-C8-C9 -96°	1.45
5	C1-C2-C3-C4 -117°; C2-C3-C4-N5 -103°; C3-C4-C6-C7 84°; C4-C6-C7-C8 67°; C6-C7-C8-C9 84°	1.60

### C=CCC(=N)CF

conformer	shape	energy above the lowest (kcal/mol)
1	C1-C2-C3-C4 -117°; C2-C3-C4-N5 -104°; C3-C4-C6-F7 -177°	0.00
2	C1-C2-C3-C4 16°; C2-C3-C4-N5 -101°; C3-C4-C6-F7 -176°	0.73
3	C1-C2-C3-C4 -107°; C2-C3-C4-N5 114°; C3-C4-C6-F7 179°	1.16
4	C1-C2-C3-C4 111°; C2-C3-C4-N5 110°; C3-C4-C6-F7 -42°	1.36
5	C1-C2-C3-C4 16°; C2-C3-C4-N5 -98°; C3-C4-C6-F7 48°	1.93